**Vibrations, computed (isolated molecules, harmonic)**

C=C(/C=C\SC)S(C)(=O)=O, C6H10O2S2

Frequencies (harmonic, cm-1): 31, 55, 71, 129, 155, 176, 190, 210, 233, 304, 327, 346, 441, 458, 478, 557, 616, 688, 708, 752, 768, 788, 823, 958, 962, 970, 976, 979, 981, 1007, 1155, 1212, 1223, 1350, 1356, 1369, 1393, 1442, 1458, 1463, 1479, 1490, 1621, 1656, 3054, 3060, 3148, 3156, 3157, 3164, 3167, 3177, 3189, 3257
Zero-point energy: 96.3 kcal/mol
Entropy at 298.15 K (vibrations below 60 cm^-1 counted as 60): 456.2 J/(mol K)
Rotational constants (GHz): 2.418, 0.469, 0.449

COCNc1cccc(OC(C)=O)c1, C10H13NO3

Frequencies (harmonic, cm-1): 27, 46, 55, 66, 83, 94, 124, 182, 196, 266, 276, 303, 331, 376, 424, 455, 467, 537, 546, 590, 609, 676, 685, 699, 753, 790, 871, 875, 923, 943, 969, 977, 1014, 1033, 1070, 1076, 1094, 1130, 1169, 1178, 1184, 1199, 1231, 1253, 1293, 1315, 1348, 1360, 1408, 1423, 1465, 1481, 1483, 1487, 1496, 1501, 1518, 1523, 1551, 1646, 1664, 1820, 3002, 3015, 3067, 3080, 3083, 3143, 3149, 3173, 3183, 3198, 3220, 3221, 3644
Zero-point energy: 138.4 kcal/mol
Entropy at 298.15 K (vibrations below 60 cm^-1 counted as 60): 505.6 J/(mol K)
Rotational constants (GHz): 0.917, 0.452, 0.335